**Acidities, calculated (isolated molecules, 298.15 K, ±2 kJ/mol)**

CS(=O)C1=CC1CC(=O)O:

ion formed,atom,deprotonation enthalpy (kJ/mol)
CS(=O)C1=CC1CC(=O)[O-],O,1403.5
[CH2-]S(=O)C1=CC1CC(=O)O,C,1467.7
CS(=O)C1=CC1[CH-]C(=O)O,C,1489.5

CC(C)C1CC(=O)N(CO)C1:

ion formed,atom,deprotonation enthalpy (kJ/mol)
CC(C)C1CC(=O)N(C[O-])C1,O,1518.4
CC(C)C1[CH-]C(=O)N(CO)C1,C,1532.3

O=C(O)C1C(=O)NC(=O)C1c1ccco1:

ion formed,atom,deprotonation enthalpy (kJ/mol)
O=C(O)C1C(=O)[N-]C(=O)C1c1ccco1,N,1352.3
O=C(O)[C-]1C(=O)NC(=O)C1c1ccco1,C,1360.2
O=C([O-])C1C(=O)NC(=O)C1c1ccco1,O,1378.2
O=C1NC(=O)C(C(=O)O)[C-]1c1ccco1,C,1402.0